Conformers of C1CNCC[C@H]2SCOC[C@H]2C1 (computed, gas phase, atoms numbered as in the SMILES, hydrogens last, from a machine-learned potential, ±0.4 kJ/mol)

conformer: shape, energy above the lowest (kJ/mol)
1: differs in other angles, 0.0
2: differs in other angles, 1.1
3: differs in other angles, 1.2
4: differs in other angles, 9.0
5: differs in other angles, 17.1